Bond lengths and angles, calculated (isolated molecules, atoms numbered as in the SMILES, hydrogens last):

C=C(C)[C@H]1COC(=O)[C@H]1c1ccc([N+](=O)[O-])cc1

bond,length (Å)
C1=C2,1.335
C2-C3,1.500
C2-C4,1.512
C4-C5,1.527
C5-O6,1.438
O6-C7,1.353
C7=O8,1.194
C7-C9,1.524
C9-C10,1.499
C10:C11,1.396
C11:C12,1.387
C12:C13,1.386
C13-N14,1.468
N14=O15,1.222
N14-O16,1.222
C13:C17,1.386
C17:C18,1.388
C9-C4,1.550
C18:C10,1.395

angle,value (degrees)
C1-C2-C3,122.0
C1-C2-C4,122.6
C3-C2-C4,115.4
C2-C4-C5,114.6
C2-C4-C9,113.1
C5-C4-C9,99.4
C4-C5-O6,106.0
C5-O6-C7,110.2
O6-C7-O8,122.6
O6-C7-C9,109.0
O8-C7-C9,128.4
C7-C9-C10,115.6
C7-C9-C4,101.9
C10-C9-C4,117.3

C=C[C@H]1C(=O)OC[C@@H]1C#N

bond,length (Å)
C1=C2,1.330
C2-C3,1.495
C3-C4,1.526
C4=O5,1.192
C4-O6,1.358
O6-C7,1.429
C7-C8,1.534
C8-C9,1.458
C9#N10,1.156
C8-C3,1.528

angle,value (degrees)
C1-C2-C3,124.7
C2-C3-C4,112.4
C2-C3-C8,117.6
C4-C3-C8,101.9
C3-C4-O5,127.6
C3-C4-O6,109.5
O5-C4-O6,122.9
C4-O6-C7,110.5
O6-C7-C8,104.8
C7-C8-C9,112.7
C7-C8-C3,101.5
C9-C8-C3,114.8
C8-C9-N10,179.1

C=C[C@H]1C(=O)OC[C@H]1C(C)C

bond,length (Å)
C1=C2,1.332
C2-C3,1.507
C3-C4,1.520
C4=O5,1.195
C4-O6,1.356
O6-C7,1.436
C7-C8,1.525
C8-C9,1.523
C9-C10,1.525
C9-C11,1.524
C8-C3,1.540

angle,value (degrees)
C1-C2-C3,125.6
C2-C3-C4,110.5
C2-C3-C8,113.6
C4-C3-C8,101.6
C3-C4-O5,128.3
C3-C4-O6,109.5
O5-C4-O6,122.3
C4-O6-C7,110.0
O6-C7-C8,105.5
C7-C8-C9,114.5
C7-C8-C3,100.5
C9-C8-C3,117.4
C8-C9-C10,110.6
C8-C9-C11,110.7

C=C[C@H]1C(=O)OC[C@@H]1C(C)C

bond,length (Å)
C1=C2,1.330
C2-C3,1.494
C3-C4,1.530
C4=O5,1.194
C4-O6,1.354
O6-C7,1.433
C7-C8,1.529
C8-C9,1.526
C9-C10,1.524
C9-C11,1.526
C8-C3,1.532

angle,value (degrees)
C1-C2-C3,124.3
C2-C3-C4,111.0
C2-C3-C8,116.8
C4-C3-C8,102.9
C3-C4-O5,127.8
C3-C4-O6,109.8
O5-C4-O6,122.5
C4-O6-C7,110.3
O6-C7-C8,106.5
C7-C8-C9,112.6
C7-C8-C3,101.5
C9-C8-C3,116.3
C8-C9-C10,112.2
C8-C9-C11,110.6

C=C[C@H]1C(=O)OC[C@H]1[C@H]1CO1

bond,length (Å)
C1=C2,1.331
C2-C3,1.493
C3-C4,1.526
C4=O5,1.194
C4-O6,1.356
O6-C7,1.438
C7-C8,1.527
C8-C9,1.503
C9-C10,1.459
C10-O11,1.433
C8-C3,1.535
O11-C9,1.428

angle,value (degrees)
C1-C2-C3,123.5
C2-C3-C4,113.2
C2-C3-C8,117.2
C4-C3-C8,101.8
C3-C4-O5,128.0
C3-C4-O6,109.3
O5-C4-O6,122.7
C4-O6-C7,110.2
O6-C7-C8,105.3
C7-C8-C9,110.5
C7-C8-C3,100.7
C9-C8-C3,112.4
C8-C9-C10,121.5
C8-C9-O11,114.8

C=C[C@H]1C(=O)OC[C@H]1[C@@H]1CO1

bond,length (Å)
C1=C2,1.331
C2-C3,1.494
C3-C4,1.525
C4=O5,1.195
C4-O6,1.355
O6-C7,1.439
C7-C8,1.524
C8-C9,1.509
C9-C10,1.463
C10-O11,1.434
C8-C3,1.537
O11-C9,1.425

angle,value (degrees)
C1-C2-C3,123.5
C2-C3-C4,112.7
C2-C3-C8,117.5
C4-C3-C8,102.0
C3-C4-O5,127.9
C3-C4-O6,109.4
O5-C4-O6,122.6
C4-O6-C7,110.3
O6-C7-C8,105.8
C7-C8-C9,113.1
C7-C8-C3,101.0
C9-C8-C3,112.2
C8-C9-C10,123.3
C8-C9-O11,116.5